**Calculated geometry and vibrations (gas phase, Å, at the energy minimum)**

C[S@@](=O)[C@H]1CCC=C[C@@H]1[SiH3], C7H14OSSi

Harmonic vibrations (cm^-1): 35, 73, 126, 136, 153, 164, 197, 257, 278, 320, 357, 364, 429, 472, 521, 612, 641, 672, 702, 723, 778, 821, 864, 915, 934, 940, 948, 958, 963, 966, 991, 1010, 1047, 1071, 1097, 1111, 1161, 1184, 1200, 1266, 1272, 1327, 1330, 1339, 1372, 1387, 1428, 1455, 1473, 1485, 1502, 1694, 2243, 2248, 2257, 3016, 3019, 3031, 3042, 3048, 3068, 3093, 3149, 3157, 3158, 3178
Zero-point energy: 121.8 kcal/mol
Entropy at 298.15 K (vibrations below 60 cm^-1 counted as 60): 445.9 J/(mol K)
Rotational constants (GHz): 1.331, 0.783, 0.645

24
C[S@@](=O)[C@H]1CCC=C[C@@H]1[SiH3]
C -0.0325 3.0799 0.0826
S -0.1508 1.6939 -1.0539
O 0.9509 1.8717 -2.0346
C 0.4295 0.4055 0.1155
C -0.6184 0.0929 1.1816
C -1.9176 -0.4302 0.5725
C -1.6626 -1.4262 -0.5189
C -0.4682 -1.6014 -1.0918
C 0.7648 -0.8326 -0.7168
Si 2.0120 -1.9529 0.1439
H -0.7667 2.9764 0.8792
H -0.2469 3.9716 -0.5005
H 0.9805 3.1277 0.4789
H 1.3351 0.8310 0.5578
H -0.1983 -0.6733 1.8363
H -0.8112 0.9637 1.8077
H -2.5264 -0.8866 1.3547
H -2.5127 0.3953 0.1699
H -2.5048 -2.0107 -0.8674
H -0.3625 -2.3395 -1.8777
H 1.2734 -0.4999 -1.6295
H 1.4978 -2.3941 1.4571
H 2.2571 -3.1414 -0.6958
H 3.2785 -1.2205 0.3494

C[S@@](=O)[C@@H]1CCC=C[C@@H]1[Si](C)(C)C, C10H20OSSi

Harmonic vibrations (cm^-1): 51, 74, 88, 110, 139, 158, 168, 184, 187, 192, 206, 217, 221, 233, 236, 260, 272, 306, 371, 425, 453, 471, 561, 593, 654, 688, 692, 699, 700, 704, 720, 767, 780, 807, 866, 869, 870, 886, 915, 946, 949, 976, 992, 997, 1039, 1072, 1098, 1120, 1148, 1179, 1212, 1252, 1274, 1281, 1286, 1293, 1318, 1324, 1334, 1372, 1380, 1424, 1454, 1456, 1464, 1466, 1471, 1473, 1479, 1485, 1487, 1501, 1693, 2987, 3008, 3014, 3024, 3024, 3025, 3048, 3058, 3073, 3100, 3102, 3104, 3115, 3124, 3130, 3131, 3154, 3155, 3160, 3176
Zero-point energy: 176.1 kcal/mol
Entropy at 298.15 K (vibrations below 60 cm^-1 counted as 60): 534.3 J/(mol K)
Rotational constants (GHz): 0.766, 0.586, 0.409

33
C[S@@](=O)[C@@H]1CCC=C[C@@H]1[Si](C)(C)C
C -2.2951 -0.0503 2.9894
S -1.0770 0.7542 1.9433
O 0.2488 0.5186 2.5781
C -1.1961 -0.3649 0.5133
C -0.5304 -1.7065 0.7918
C -0.8098 -2.6799 -0.3509
C -0.7046 -2.0223 -1.6943
C -0.6223 -0.6993 -1.8639
C -0.6133 0.3021 -0.7414
Si 1.1106 1.1473 -0.6923
C 1.0691 2.7412 0.2813
C 1.4891 1.5865 -2.4741
C 2.4456 0.0191 -0.0441
H -2.0285 -1.0929 3.1438
H -2.2733 0.4807 3.9377
H -3.2783 0.0447 2.5321
H -2.2726 -0.5083 0.3613
H -0.8789 -2.1320 1.7323
H 0.5400 -1.5459 0.9003
H -1.8097 -3.1113 -0.2409
H -0.1141 -3.5195 -0.2924
H -0.7144 -2.6642 -2.5668
H -0.5516 -0.3050 -2.8702
H -1.2806 1.1256 -1.0278
H 1.9714 3.3156 0.0596
H 0.2115 3.3588 0.0098
H 1.0406 2.5571 1.3541
H 2.3977 2.1903 -2.5127
H 0.6872 2.1724 -2.9277
H 1.6528 0.7026 -3.0907
H 2.4397 -0.9449 -0.5556
H 3.4237 0.4759 -0.2086
H 2.3228 -0.1455 1.0263

C[S@@](=O)[C@@H]1CCC=C[C@H]1[Si](C)(C)C, C10H20OSSi

Harmonic vibrations (cm^-1): 25, 54, 60, 114, 122, 147, 151, 162, 173, 186, 196, 201, 212, 218, 254, 270, 286, 301, 361, 393, 426, 504, 558, 614, 674, 679, 686, 696, 701, 714, 716, 765, 776, 815, 850, 862, 863, 886, 912, 936, 949, 962, 991, 1013, 1046, 1077, 1099, 1111, 1147, 1171, 1195, 1260, 1267, 1287, 1289, 1296, 1324, 1332, 1337, 1379, 1385, 1430, 1450, 1459, 1461, 1461, 1471, 1472, 1475, 1478, 1484, 1495, 1696, 2971, 3023, 3024, 3027, 3027, 3032, 3043, 3058, 3073, 3105, 3108, 3108, 3110, 3113, 3114, 3116, 3149, 3149, 3158, 3173
Zero-point energy: 175.8 kcal/mol
Entropy at 298.15 K (vibrations below 60 cm^-1 counted as 60): 545.2 J/(mol K)
Rotational constants (GHz): 0.892, 0.462, 0.379

33
C[S@@](=O)[C@@H]1CCC=C[C@H]1[Si](C)(C)C
C -2.5109 0.7553 2.1101
S -0.8504 1.4250 2.2830
O -0.4462 1.1310 3.6825
C -0.0179 0.1900 1.2146
C 1.4541 0.1545 1.6172
C 2.1641 1.4733 1.3338
C 1.8158 2.0130 -0.0201
C 0.7526 1.6048 -0.7185
C -0.2206 0.5588 -0.2579
Si -0.2369 -0.9505 -1.4113
C -0.4934 -0.3365 -3.1564
C 1.3597 -1.9120 -1.3128
C -1.6723 -2.0417 -0.9136
H -2.8174 0.7497 1.0661
H -3.1704 1.3994 2.6857
H -2.5103 -0.2504 2.5275
H -0.4859 -0.7653 1.4692
H 1.5229 -0.0961 2.6746
H 1.9349 -0.6438 1.0503
H 3.2430 1.3303 1.4121
H 1.9039 2.2110 2.0993
H 2.4480 2.7890 -0.4335
H 0.5573 2.0527 -1.6859
H -1.2306 0.9719 -0.3944
H -0.6138 -1.1756 -3.8434
H -1.3865 0.2859 -3.2337
H 0.3576 0.2529 -3.4994
H 1.3783 -2.6859 -2.0823
H 1.4798 -2.4043 -0.3471
H 2.2203 -1.2606 -1.4716
H -2.6156 -1.4930 -0.9431
H -1.7636 -2.8896 -1.5943
H -1.5497 -2.4430 0.0934

C[S@@](=O)[C@H]1CCC=C[C@@H]1[Si](C)(C)C, C10H20OSSi

Harmonic vibrations (cm^-1): 25, 34, 56, 107, 118, 143, 152, 159, 171, 184, 196, 201, 211, 221, 244, 277, 300, 336, 357, 366, 426, 491, 559, 617, 676, 679, 690, 699, 702, 709, 724, 767, 778, 811, 852, 861, 864, 882, 918, 937, 947, 960, 992, 1014, 1044, 1071, 1094, 1112, 1162, 1180, 1199, 1266, 1270, 1285, 1290, 1296, 1327, 1329, 1339, 1371, 1386, 1429, 1455, 1458, 1461, 1462, 1471, 1472, 1472, 1478, 1486, 1502, 1693, 2992, 3017, 3024, 3026, 3027, 3034, 3042, 3054, 3067, 3096, 3105, 3107, 3110, 3112, 3113, 3113, 3148, 3152, 3157, 3174
Zero-point energy: 175.8 kcal/mol
Entropy at 298.15 K (vibrations below 60 cm^-1 counted as 60): 545.9 J/(mol K)
Rotational constants (GHz): 0.872, 0.460, 0.392

33
C[S@@](=O)[C@H]1CCC=C[C@@H]1[Si](C)(C)C
C -2.1367 -2.6842 1.6536
S -0.5346 -2.5588 0.8500
O -0.7085 -3.1684 -0.4948
C -0.5637 -0.7443 0.5807
C -0.3852 0.0206 1.8906
C 0.9597 -0.2717 2.5514
C 2.0793 -0.2645 1.5542
C 1.8849 -0.3353 0.2334
C 0.5413 -0.4206 -0.4245
Si 0.1826 1.0927 -1.5108
C 0.0482 2.6665 -0.5099
C 1.5955 1.2518 -2.7220
C -1.4135 0.7867 -2.4318
H -2.3333 -3.7458 1.7786
H -2.1121 -2.1970 2.6263
H -2.8901 -2.2396 1.0049
H -1.5506 -0.5598 0.1466
H -0.4389 1.0848 1.6562
H -1.2046 -0.1874 2.5789
H 1.1493 0.4694 3.3299
H 0.9359 -1.2421 3.0568
H 3.0913 -0.2262 1.9382
H 2.7485 -0.3356 -0.4215
H 0.5650 -1.2350 -1.1617
H -0.8581 2.6915 0.0964
H 0.0181 3.5293 -1.1778
H 0.9059 2.7881 0.1534
H 1.3937 2.0406 -3.4482
H 2.5291 1.4989 -2.2153
H 1.7475 0.3225 -3.2734
H -2.2741 0.7704 -1.7615
H -1.3840 -0.1690 -2.9571
H -1.5880 1.5715 -3.1698

C[S@@](=O)[C@@H]1CCC=C[C@H]1c1ccc([N+](=O)[O-])cc1, C13H15NO3S

Harmonic vibrations (cm^-1): 27, 32, 40, 56, 68, 110, 126, 165, 183, 220, 237, 245, 271, 281, 344, 365, 396, 402, 419, 435, 492, 525, 536, 556, 635, 648, 681, 703, 711, 714, 769, 779, 835, 856, 871, 874, 889, 930, 940, 952, 979, 988, 991, 1000, 1011, 1036, 1057, 1099, 1102, 1105, 1121, 1133, 1181, 1186, 1198, 1222, 1231, 1275, 1292, 1303, 1331, 1340, 1354, 1361, 1371, 1384, 1386, 1424, 1452, 1453, 1482, 1485, 1502, 1533, 1584, 1648, 1654, 1706, 3017, 3018, 3028, 3046, 3053, 3070, 3110, 3151, 3156, 3163, 3177, 3181, 3185, 3233, 3234
Zero-point energy: 164.5 kcal/mol
Entropy at 298.15 K (vibrations below 60 cm^-1 counted as 60): 550.6 J/(mol K)
Rotational constants (GHz): 0.695, 0.213, 0.181

33
C[S@@](=O)[C@@H]1CCC=C[C@H]1c1ccc([N+](=O)[O-])cc1
C 3.1769 0.4144 1.7750
S 1.4892 0.9429 1.4644
O 1.5058 2.4279 1.3929
C 1.3209 0.3486 -0.2562
C 2.3849 0.8977 -1.1944
C 2.2087 0.3256 -2.5983
C 0.7782 0.3631 -3.0417
C -0.2376 0.5801 -2.2063
C -0.0825 0.7803 -0.7199
C -1.1649 0.0573 0.0491
C -1.4856 -1.2667 -0.2582
C -2.4545 -1.9507 0.4613
C -3.0982 -1.2877 1.4953
N -4.1259 -2.0024 2.2618
O -4.3859 -3.1496 1.9287
O -4.6589 -1.4082 3.1872
C -2.8079 0.0255 1.8268
C -1.8359 0.6935 1.0933
H 3.3592 0.5844 2.8328
H 3.8593 1.0174 1.1821
H 3.2775 -0.6460 1.5470
H 1.3694 -0.7443 -0.1949
H 2.2931 1.9851 -1.2144
H 3.3841 0.6599 -0.8337
H 2.5754 -0.7048 -2.6342
H 2.8248 0.8881 -3.3018
H 0.5724 0.2148 -4.0945
H -1.2503 0.6202 -2.5891
H -0.1746 1.8495 -0.4996
H -0.9782 -1.7626 -1.0756
H -2.7178 -2.9718 0.2358
H -3.3340 0.5011 2.6392
H -1.5873 1.7174 1.3398

C[S@@](=O)[C@@H]1CCC=C[C@@H]1c1ccccc1, C13H16OS

Harmonic vibrations (cm^-1): 59, 67, 72, 88, 144, 184, 205, 219, 243, 285, 298, 334, 358, 369, 403, 414, 514, 532, 568, 611, 630, 672, 691, 702, 716, 769, 782, 851, 865, 877, 918, 933, 954, 958, 968, 990, 995, 1000, 1008, 1019, 1038, 1051, 1090, 1091, 1099, 1109, 1173, 1184, 1185, 1201, 1223, 1246, 1256, 1293, 1310, 1326, 1338, 1341, 1366, 1377, 1385, 1430, 1455, 1470, 1477, 1487, 1494, 1531, 1630, 1651, 1703, 2994, 3034, 3037, 3044, 3052, 3074, 3118, 3149, 3152, 3164, 3165, 3173, 3181, 3189, 3197, 3208
Zero-point energy: 163.3 kcal/mol
Entropy at 298.15 K (vibrations below 60 cm^-1 counted as 60): 487.6 J/(mol K)
Rotational constants (GHz): 0.945, 0.433, 0.361

31
C[S@@](=O)[C@@H]1CCC=C[C@@H]1c1ccccc1
C 0.0008 -0.1969 -2.5299
S -0.8287 0.9686 -1.4425
O -2.0605 1.3713 -2.1746
C -1.3715 -0.2338 -0.1481
C -2.7445 0.2119 0.3452
C -2.6982 1.5891 0.9999
C -1.5160 1.7383 1.9080
C -0.4877 0.8884 1.9233
C -0.3803 -0.3184 1.0284
C 1.0360 -0.5839 0.5697
C 1.4442 -1.8944 0.3169
C 2.7090 -2.1620 -0.1929
C 3.5898 -1.1160 -0.4521
C 3.1999 0.1916 -0.1864
C 1.9324 0.4560 0.3239
H 0.8508 -0.6558 -2.0302
H 0.3320 0.3814 -3.3891
H -0.7304 -0.9409 -2.8414
H -1.4460 -1.2050 -0.6420
H -3.0799 -0.5304 1.0741
H -3.4467 0.2152 -0.4855
H -3.6157 1.7561 1.5665
H -2.6739 2.3636 0.2289
H -1.5051 2.5855 2.5830
H 0.3276 1.0452 2.6197
H -0.6907 -1.1966 1.6075
H 0.7603 -2.7106 0.5154
H 3.0079 -3.1830 -0.3846
H 4.5737 -1.3201 -0.8496
H 3.8810 1.0088 -0.3784
H 1.6307 1.4766 0.5168